Computed proton affinities of CC(=O)SCP(C)C (isolated molecules, 298.15 K, from a machine-learned potential, ±0.02 eV)

ion formed	atom	proton affinity (eV)
CC(=O)SC[PH+](C)C	P	9.916
CC(=[OH+])SCP(C)C	O	9.030
CC(=O)[SH+]CP(C)C	S	8.300